Isomers (computed, isolated molecules, 298.15 K)

C12H24N2 (±0.01 eV):

| isomer | ΔH relative to the lowest isomer listed (eV) |
| --- | --- |
| C1CCN[C@@H]2CCNCCC[C@@H]2CC1 | 0.000 |
| C1CCN[C@@H]2CCNCCC[C@H]2CC1 | 0.056 |

C6H12N2O2 (±0.009 eV):

| isomer | ΔH relative to the lowest isomer listed (eV) |
| --- | --- |
| CN(C)[C@@H]1CC[C@H]1[N+](=O)[O-] | 0.000 |
| CN(C)[C@@H]1CC[C@@H]1[N+](=O)[O-] | 0.093 |

C7H15NO3 (±0.009 eV):

| isomer | ΔH relative to the lowest isomer listed (eV) |
| --- | --- |
| CCC[C@@H](O)[C@@H](O)NC(C)=O | 0.041 |
| CCC[C@@H](O)[C@H](O)NC(C)=O | 0.000 |

C18H26NO2PSi (±0.04 eV):

| isomer | ΔH relative to the lowest isomer listed (eV) |
| --- | --- |
| C#Cc1ccc(NC(C)=O)c([P@@](CC=C)C[Si](C)(C)C)c1OC | 2.113 |
| Cc1cc(COc2cnc(O)cc2[Si](C)(C)C)ccc1P(C)C | 0.000 |

C7H12O (±0.016 eV):

| isomer | ΔH relative to the lowest isomer listed (eV) |
| --- | --- |
| C=CC/C=C(\C)CO | 0.976 |
| C=C/C(C)=C/CCO | 0.746 |
| C=C/C=C(\C)COC | 1.200 |
| CC(=O)CC=C(C)C | 0.055 |
| CC/C=C(\C)C(C)=O | 0.000 |
| C=C(C)/C(C)=C/CO | 0.788 |
| C/C(=C\C=O)C(C)C | 0.242 |
| CO/C(C)=C/C1CC1 | 1.435 |

C9H12BrN3O2S2 (±0.012 eV):

| isomer | ΔH relative to the lowest isomer listed (eV) |
| --- | --- |
| Brc1nnc(NC[C@@H]2OCS[C@@H]3SCC[C@H]32)o1 | 0.000 |
| Brc1nnc(NC[C@@H]2OCS[C@@H]3SCC[C@@H]32)o1 | 0.013 |
| Brc1nnc(NC[C@@H]2OCS[C@H]3SCC[C@H]32)o1 | 0.095 |
| Brc1nnc(NC[C@@H]2OCS[C@H]3SCC[C@@H]32)o1 | 0.216 |